# Calculated bond dissociation enthalpy by substituent (gas phase, 298.15 K, machine-learned potential, ±0.6 kcal/mol)

substituent: molecule; product; bond dissociation enthalpy (kcal/mol)
trimethylsilyl: CN(C[Si](C)(C)C)[N+](=O)[O-]; [CH2]N(C[Si](C)(C)C)[N+](=O)[O-] + [H]; 91.9
amino: CN(CN)[N+](=O)[O-]; [CH2]N(CN)[N+](=O)[O-] + [H]; 92.4
isopropyl: CC(C)CN(C)[N+](=O)[O-]; [CH2]N(CC(C)C)[N+](=O)[O-] + [H]; 92.5
dihydroxyboryl: CN(CB(O)O)[N+](=O)[O-]; [CH2]N(CB(O)O)[N+](=O)[O-] + [H]; 92.6
silyl: CN(C[SiH3])[N+](=O)[O-]; [CH2]N(C[SiH3])[N+](=O)[O-] + [H]; 92.6
allyl: C=CCCN(C)[N+](=O)[O-]; [CH2]N(CCC=C)[N+](=O)[O-] + [H]; 93.0
tert-butyl: CN(CC(C)(C)C)[N+](=O)[O-]; [CH2]N(CC(C)(C)C)[N+](=O)[O-] + [H]; 93.0
H: CN(C)[N+](=O)[O-]; [CH2]N(C)[N+](=O)[O-] + [H]; 93.1
cyclopropyl: CN(CC1CC1)[N+](=O)[O-]; [CH2]N(CC1CC1)[N+](=O)[O-] + [H]; 93.2
propargyl: C#CCCN(C)[N+](=O)[O-]; C#CCCN([CH2])[N+](=O)[O-] + [H]; 93.3
cyclobutyl: CN(CC1CCC1)[N+](=O)[O-]; [CH2]N(CC1CCC1)[N+](=O)[O-] + [H]; 93.3
oxiranyl: CN(CC1CO1)[N+](=O)[O-]; [CH2]N(CC1CO1)[N+](=O)[O-] + [H]; 93.4
methoxymethyl: COCCN(C)[N+](=O)[O-]; [CH2]N(CCOC)[N+](=O)[O-] + [H]; 93.6
2-hydroxyethyl: CN(CCCO)[N+](=O)[O-]; [CH2]N(CCCO)[N+](=O)[O-] + [H]; 93.7
fluoromethyl: CN(CCF)[N+](=O)[O-]; [CH2]N(CCF)[N+](=O)[O-] + [H]; 93.7
carbamoyl: CN(CC(N)=O)[N+](=O)[O-]; [CH2]N(CC(N)=O)[N+](=O)[O-] + [H]; 93.8
4-methylphenyl: Cc1ccc(CN(C)[N+](=O)[O-])cc1; [CH2]N(Cc1ccc(C)cc1)[N+](=O)[O-] + [H]; 94.0
phenyl: CN(Cc1ccccc1)[N+](=O)[O-]; [CH2]N(Cc1ccccc1)[N+](=O)[O-] + [H]; 94.0
4-methoxyphenyl: COc1ccc(CN(C)[N+](=O)[O-])cc1; [CH2]N(Cc1ccc(OC)cc1)[N+](=O)[O-] + [H]; 94.1
methylsulfinyl: CN(CS(C)=O)[N+](=O)[O-]; [CH2]N(CS(C)=O)[N+](=O)[O-] + [H]; 94.1
4-nitrophenyl: CN(Cc1ccc([N+](=O)[O-])cc1)[N+](=O)[O-]; [CH2]N(Cc1ccc([N+](=O)[O-])cc1)[N+](=O)[O-] + [H]; 94.1
4-pyridyl: CN(Cc1ccncc1)[N+](=O)[O-]; [CH2]N(Cc1ccncc1)[N+](=O)[O-] + [H]; 94.1
acetamido: CC(=O)NCN(C)[N+](=O)[O-]; [CH2]N(CNC(C)=O)[N+](=O)[O-] + [H]; 94.3
2-thienyl: CN(Cc1cccs1)[N+](=O)[O-]; [CH2]N(Cc1cccs1)[N+](=O)[O-] + [H]; 94.3
hydroxy: CN(CO)[N+](=O)[O-]; [CH2]N(CO)[N+](=O)[O-] + [H]; 94.4
2-furyl: CN(Cc1ccco1)[N+](=O)[O-]; [CH2]N(Cc1ccco1)[N+](=O)[O-] + [H]; 94.4
dimethylamino: CN(C)CN(C)[N+](=O)[O-]; [CH2]N(CN(C)C)[N+](=O)[O-] + [H]; 94.4
trifluoromethyl: CN(CC(F)(F)F)[N+](=O)[O-]; [CH2]N(CC(F)(F)F)[N+](=O)[O-] + [H]; 94.7
methoxy: COCN(C)[N+](=O)[O-]; [CH2]N(COC)[N+](=O)[O-] + [H]; 94.9
acetyl: CC(=O)CN(C)[N+](=O)[O-]; [CH2]N(CC(C)=O)[N+](=O)[O-] + [H]; 94.9
formyl: CN(CC=O)[N+](=O)[O-]; [CH2]N(CC=O)[N+](=O)[O-] + [H]; 95.0
4-fluorophenyl: CN(Cc1ccc(F)cc1)[N+](=O)[O-]; [CH2]N(Cc1ccc(F)cc1)[N+](=O)[O-] + [H]; 95.1
mercapto: CN(CS)[N+](=O)[O-]; [CH2]N(CS)[N+](=O)[O-] + [H]; 95.1
propynyl: CC#CCN(C)[N+](=O)[O-]; [CH2]N(CC#CC)[N+](=O)[O-] + [H]; 95.1
methoxycarbonyl: COC(=O)CN(C)[N+](=O)[O-]; [CH2]N(CC(=O)OC)[N+](=O)[O-] + [H]; 95.3
acetoxy: CC(=O)OCN(C)[N+](=O)[O-]; [CH2]N(COC(C)=O)[N+](=O)[O-] + [H]; 95.3
carboxy: CN(CC(=O)O)[N+](=O)[O-]; [CH2]N(CC(=O)O)[N+](=O)[O-] + [H]; 95.4
trifluoromethoxy: CN(COC(F)(F)F)[N+](=O)[O-]; [CH2]N(COC(F)(F)F)[N+](=O)[O-] + [H]; 96.1
cyano: CN(CC#N)[N+](=O)[O-]; [CH2]N(CC#N)[N+](=O)[O-] + [H]; 96.1
bromo: CN(CBr)[N+](=O)[O-]; [CH2]N(CBr)[N+](=O)[O-] + [H]; 96.7

amino: NCNS(=O)(=O)CBr; NCN[S](=O)=O + [CH2]Br; 68.6
acetoxy: CC(=O)OCNS(=O)(=O)CBr; CC(=O)OCN[S](=O)=O + [CH2]Br; 69.6
methoxycarbonyl: COC(=O)CNS(=O)(=O)CBr; COC(=O)CN[S](=O)=O + [CH2]Br; 69.7
isopropyl: CC(C)CNS(=O)(=O)CBr; CC(C)CN[S](=O)=O + [CH2]Br; 69.7
carboxy: O=C(O)CNS(=O)(=O)CBr; O=C(O)CN[S](=O)=O + [CH2]Br; 69.8
methyl: CCNS(=O)(=O)CBr; CCN[S](=O)=O + [CH2]Br; 69.8
aminomethyl: NCCNS(=O)(=O)CBr; NCCN[S](=O)=O + [CH2]Br; 69.8
hydroxymethyl: O=S(=O)(CBr)NCCO; O=[S](=O)NCCO + [CH2]Br; 69.8
H: CNS(=O)(=O)CBr; CN[S](=O)=O + [CH2]Br; 69.9
carbamoyl: NC(=O)CNS(=O)(=O)CBr; NC(=O)CN[S](=O)=O + [CH2]Br; 69.9
vinyl: C=CCNS(=O)(=O)CBr; C=CCN[S](=O)=O + [CH2]Br; 70.0
dimethylamino: CN(C)CNS(=O)(=O)CBr; CN(C)CN[S](=O)=O + [CH2]Br; 70.0
ethyl: CCCNS(=O)(=O)CBr; CCCN[S](=O)=O + [CH2]Br; 70.1
acetyl: CC(=O)CNS(=O)(=O)CBr; CC(=O)CN[S](=O)=O + [CH2]Br; 70.1
cyclopropyl: O=S(=O)(CBr)NCC1CC1; O=[S](=O)NCC1CC1 + [CH2]Br; 70.1
benzyl: O=S(=O)(CBr)NCCc1ccccc1; O=[S](=O)NCCc1ccccc1 + [CH2]Br; 70.2
tert-butyl: CC(C)(C)CNS(=O)(=O)CBr; CC(C)(C)CN[S](=O)=O + [CH2]Br; 70.2
formyl: O=CCNS(=O)(=O)CBr; O=CCN[S](=O)=O + [CH2]Br; 70.2
trifluoromethyl: O=S(=O)(CBr)NCC(F)(F)F; O=[S](=O)NCC(F)(F)F + [CH2]Br; 70.4
methylthio: CSCNS(=O)(=O)CBr; CSCN[S](=O)=O + [CH2]Br; 70.4
ethynyl: C#CCNS(=O)(=O)CBr; C#CCN[S](=O)=O + [CH2]Br; 70.6
acetamido: CC(=O)NCNS(=O)(=O)CBr; CC(=O)NCN[S](=O)=O + [CH2]Br; 70.7
phenyl: O=S(=O)(CBr)NCc1ccccc1; O=[S](=O)NCc1ccccc1 + [CH2]Br; 70.7
nitro: O=[N+]([O-])CNS(=O)(=O)CBr; O=[N+]([O-])CN[S](=O)=O + [CH2]Br; 70.9
methoxy: COCNS(=O)(=O)CBr; COCN[S](=O)=O + [CH2]Br; 70.9
mercapto: O=S(=O)(CBr)NCS; O=[S](=O)NCS + [CH2]Br; 70.9
bromo: O=S(=O)(CBr)NCBr; O=[S](=O)NCBr + [CH2]Br; 71.0
chloro: O=S(=O)(CBr)NCCl; O=[S](=O)NCCl + [CH2]Br; 71.0
hydroxy: O=S(=O)(CBr)NCO; O=[S](=O)NCO + [CH2]Br; 71.1
cyano: N#CCNS(=O)(=O)CBr; N#CCN[S](=O)=O + [CH2]Br; 71.2
fluoro: O=S(=O)(CBr)NCF; O=[S](=O)NCF + [CH2]Br; 71.3
methylsulfonyl: CS(=O)(=O)CNS(=O)(=O)CBr; CS(=O)(=O)CN[S](=O)=O + [CH2]Br; 71.7

4-methylphenyl: COC(F)Cc1ccc(C)cc1; COC(F)[CH]c1ccc(C)cc1 + [H]; 91.7
acetyl: COC(F)CC(C)=O; COC(F)[CH]C(C)=O + [H]; 95.9
dimethylphosphino: COC(F)CP(C)C; COC(F)[CH]P(C)C + [H]; 97.7
methoxycarbonyl: COC(=O)CC(F)OC; COC(=O)[CH]C(F)OC + [H]; 98.2
methyl: CCC(F)OC; C[CH]C(F)OC + [H]; 100.6
2-oxopropyl: COC(F)CCC(C)=O; COC(F)[CH]CC(C)=O + [H]; 101.5
H: COC(C)F; [CH2]C(F)OC + [H]; 104.3